## Enthalpies of isomers of C11H23N3O3, computed (isolated molecules, 298.15 K, machine-learned potential, ±1.1 kJ/mol)

| isomer | relative enthalpy (kJ/mol) |
| --- | --- |
| CO[C@H]1OCC[C@H]1N[C@H](NO)N1CCCCC1 | 0 |
| CO[C@H]1OCC[C@H]1N[C@@H](NO)N1CCCCC1 | 7 |
| CO[C@H]1OCC[C@@H]1N[C@@H](NO)N1CCCCC1 | 13 |